## Vibrations (calculated, isolated molecules, harmonic)

### COC(=O)N(C(=O)[C@@]12CC[C@@H]1[C@@](C)(S)CC2)c1ccccc1, C17H21NO3S

Frequencies (harmonic, cm-1): 21, 27, 37, 54, 82, 90, 92, 124, 138, 159, 171, 176, 201, 207, 234, 246, 265, 283, 316, 325, 332, 350, 362, 396, 415, 415, 429, 458, 519, 536, 577, 591, 626, 653, 660, 703, 743, 750, 760, 785, 804, 818, 824, 836, 848, 878, 899, 925, 936, 958, 979, 984, 991, 995, 1006, 1008, 1020, 1022, 1034, 1050, 1064, 1096, 1098, 1129, 1144, 1169, 1174, 1188, 1189, 1196, 1202, 1224, 1227, 1234, 1247, 1260, 1267, 1276, 1285, 1316, 1319, 1321, 1348, 1352, 1353, 1368, 1414, 1476, 1482, 1486, 1488, 1494, 1497, 1497, 1502, 1510, 1510, 1534, 1641, 1649, 1736, 1797, 2675, 3024, 3035, 3054, 3064, 3068, 3077, 3107, 3109, 3112, 3121, 3125, 3138, 3140, 3152, 3184, 3184, 3190, 3197, 3204, 3212
Zero-point energy: 927 kJ/mol
Entropy at 298.15 K (vibrations below 60 cm^-1 counted as 60): 626.1 J/(mol K)
Rotational constants (GHz): 0.464, 0.174, 0.146

### COC(=O)N(C(=O)[C@@]12CC[C@@H]1[C@](C)(S)CC2)c1ccccc1, C17H21NO3S

Frequencies (harmonic, cm-1): 18, 27, 38, 47, 78, 81, 92, 121, 137, 158, 166, 175, 188, 202, 205, 241, 256, 267, 302, 323, 325, 346, 354, 395, 415, 426, 431, 453, 483, 521, 563, 587, 626, 655, 703, 712, 741, 750, 763, 784, 809, 818, 823, 848, 855, 871, 882, 924, 928, 955, 964, 980, 984, 992, 1000, 1006, 1020, 1028, 1043, 1053, 1054, 1096, 1096, 1127, 1140, 1173, 1177, 1183, 1188, 1189, 1202, 1224, 1232, 1234, 1248, 1252, 1263, 1274, 1284, 1316, 1318, 1327, 1349, 1350, 1357, 1369, 1416, 1476, 1482, 1488, 1488, 1491, 1497, 1497, 1510, 1510, 1512, 1534, 1641, 1649, 1746, 1795, 2706, 3039, 3044, 3056, 3062, 3068, 3075, 3104, 3110, 3116, 3122, 3134, 3136, 3138, 3152, 3184, 3184, 3189, 3196, 3204, 3212
Zero-point energy: 927 kJ/mol
Entropy at 298.15 K (vibrations below 60 cm^-1 counted as 60): 632.0 J/(mol K)
Rotational constants (GHz): 0.505, 0.158, 0.137

### COC(=O)N(C(=O)[C@@]12CC[C@H]1[C@](C)(S)CC2)c1ccccc1, C17H21NO3S

Frequencies (harmonic, cm-1): 18, 28, 39, 55, 76, 94, 106, 117, 150, 161, 170, 178, 199, 217, 225, 232, 264, 280, 305, 313, 325, 356, 364, 408, 415, 438, 453, 464, 515, 538, 553, 572, 626, 637, 665, 704, 704, 747, 769, 780, 787, 815, 829, 839, 847, 873, 881, 907, 923, 933, 944, 961, 984, 988, 1002, 1006, 1021, 1046, 1053, 1067, 1080, 1090, 1096, 1103, 1149, 1159, 1173, 1178, 1186, 1188, 1188, 1199, 1219, 1228, 1235, 1244, 1270, 1284, 1296, 1303, 1318, 1333, 1343, 1348, 1363, 1412, 1472, 1481, 1482, 1488, 1490, 1495, 1497, 1500, 1507, 1510, 1510, 1533, 1641, 1649, 1757, 1796, 2694, 2972, 3027, 3037, 3068, 3069, 3079, 3093, 3110, 3112, 3125, 3142, 3153, 3158, 3160, 3184, 3184, 3189, 3196, 3204, 3212
Zero-point energy: 927 kJ/mol
Entropy at 298.15 K (vibrations below 60 cm^-1 counted as 60): 625.8 J/(mol K)
Rotational constants (GHz): 0.458, 0.178, 0.152

### CC(C)(C)[C@@H]1CC[C@H](B(O)O)C1, C9H19BO2

Frequencies (harmonic, cm-1): 12, 31, 74, 103, 153, 214, 227, 255, 260, 284, 288, 312, 357, 367, 386, 454, 486, 510, 531, 536, 586, 617, 690, 715, 817, 853, 868, 937, 948, 949, 956, 959, 974, 991, 1011, 1020, 1032, 1035, 1051, 1082, 1102, 1162, 1189, 1233, 1244, 1262, 1265, 1283, 1296, 1329, 1335, 1339, 1349, 1377, 1400, 1403, 1414, 1428, 1431, 1483, 1490, 1491, 1494, 1499, 1512, 1515, 1519, 1524, 2992, 3011, 3022, 3024, 3032, 3044, 3046, 3054, 3091, 3093, 3094, 3097, 3102, 3104, 3108, 3110, 3115, 3856, 3895
Zero-point energy: 731 kJ/mol
Entropy at 298.15 K (vibrations below 60 cm^-1 counted as 60): 474.7 J/(mol K)
Rotational constants (GHz): 1.813, 0.473, 0.454

### CC(=O)N/C(=N/O)c1c(C)cc(F)cc1CO, C11H13FN2O3

Frequencies (harmonic, cm-1): 28, 44, 49, 63, 80, 89, 112, 134, 149, 176, 195, 218, 253, 290, 308, 316, 336, 369, 412, 418, 479, 495, 512, 522, 551, 578, 583, 600, 616, 650, 680, 696, 743, 808, 873, 889, 953, 970, 976, 1015, 1026, 1041, 1047, 1061, 1063, 1079, 1121, 1166, 1208, 1251, 1260, 1314, 1335, 1359, 1382, 1390, 1408, 1418, 1451, 1468, 1474, 1489, 1495, 1497, 1519, 1521, 1526, 1645, 1655, 1697, 1762, 3038, 3039, 3056, 3101, 3103, 3132, 3132, 3170, 3203, 3209, 3624, 3746, 3834
Zero-point energy: 615 kJ/mol
Entropy at 298.15 K (vibrations below 60 cm^-1 counted as 60): 560.2 J/(mol K)
Rotational constants (GHz): 0.594, 0.363, 0.344

### CC(=O)N/C(=N\O)c1c(C)cc(F)cc1CO, C11H13FN2O3

Frequencies (harmonic, cm-1): 24, 47, 51, 60, 96, 109, 127, 140, 152, 168, 206, 226, 252, 294, 305, 316, 333, 335, 372, 424, 476, 504, 529, 557, 560, 578, 584, 603, 650, 661, 678, 717, 761, 784, 877, 886, 936, 970, 977, 998, 1024, 1026, 1047, 1060, 1060, 1079, 1117, 1167, 1204, 1249, 1256, 1319, 1323, 1342, 1378, 1397, 1408, 1414, 1450, 1471, 1477, 1493, 1496, 1498, 1517, 1526, 1536, 1643, 1656, 1682, 1795, 3014, 3040, 3052, 3108, 3109, 3124, 3131, 3177, 3203, 3207, 3608, 3740, 3854
Zero-point energy: 615 kJ/mol
Entropy at 298.15 K (vibrations below 60 cm^-1 counted as 60): 556.2 J/(mol K)
Rotational constants (GHz): 0.616, 0.373, 0.291